Geometry of O=Cc1cc(B(O)O)co1, C5H5BO4, calculated (gas phase, Å, at the energy minimum):

15
O=Cc1cc(B(O)O)co1
O -0.0989 3.8822 1.3813
C -0.5958 3.0600 0.6448
C -0.1475 1.6837 0.5063
C -0.6207 0.6715 -0.2743
C 0.1962 -0.4747 -0.0110
B 0.1049 -1.8925 -0.6214
O -0.8847 -2.1198 -1.5340
O 1.0161 -2.8230 -0.2101
C 1.0999 -0.0409 0.9175
O 0.9138 1.2513 1.2446
H -1.4577 3.3039 0.0012
H -1.4517 0.7315 -0.9561
H -0.9183 -3.0054 -1.8959
H 0.9335 -3.6882 -0.6111
H 1.9109 -0.5394 1.4181

Rotational constants (GHz): 4.236, 0.666, 0.576